Calculated positions (Å), relaxed molecules. Atoms in the order of the SMILES, hydrogens last

Positions:
C1 1.411 1.005 -5.003
C2 1.016 0.739 -3.572
O3 1.520 -0.168 -2.935
C4 -0.014 1.652 -3.022
C5 -0.542 1.605 -1.781
C6 -0.222 0.665 -0.732
C7 -0.837 0.736 0.465
C8 -0.606 -0.148 1.605
C9 -1.387 0.018 2.754
C10 -1.211 -0.791 3.865
C11 -0.237 -1.788 3.841
C12 -0.043 -2.629 4.986
N13 0.112 -3.308 5.912
C14 0.554 -1.967 2.702
C15 0.369 -1.154 1.598
H16 1.770 2.029 -5.107
H17 2.183 0.307 -5.308
H18 0.540 0.902 -5.651
H19 -0.366 2.423 -3.695
H20 -1.292 2.349 -1.533
H21 0.520 -0.087 -0.949
H22 -1.579 1.513 0.619
H23 -2.141 0.793 2.773
H24 -1.820 -0.656 4.748
H25 1.309 -2.740 2.692
H26 0.992 -1.300 0.728

Bonds of each atom but hydrogen, with their lengths:
C1: C2 1.508, H16 1.090, H17 1.085, H18 1.090
C2: C1 1.508, O3 1.218, C4 1.482
O3: C2 1.218
C4: C2 1.482, C5 1.349, H19 1.082
C5: C4 1.349, C6 1.444, H20 1.085
C6: C5 1.444, C7 1.348, H21 1.078
C7: C6 1.348, C8 1.461, H22 1.085
C8: C7 1.461, C9 1.399, C15 1.401
C9: C8 1.399, C10 1.386, H23 1.081
C10: C9 1.386, C11 1.394, H24 1.081
C11: C10 1.394, C12 1.434, C14 1.398
C12: C11 1.434, N13 1.159
N13: C12 1.159
C14: C11 1.398, C15 1.383, H25 1.081
C15: C8 1.401, C14 1.383, H26 1.080

Double bonds: C2=O3, C4=C5, C6=C7
Triple bond: C12#N13
Aromatic bonds: C8:C9, C8:C15, C9:C10, C10:C11, C11:C14, C14:C15

C4=C5 Z: C2 and C6 on the same side
C6=C7 E: C5 and C8 on opposite sides

SMILES: CC(=O)/C=C\C=C\c1ccc(C#N)cc1

---

Positions:
C1 3.363 2.073 -0.178
C2 2.010 1.540 -0.531
O3 1.337 1.869 -1.465
O4 1.631 0.596 0.383
C5 0.383 0.008 0.248
C6 -0.775 0.769 0.196
C7 -1.996 0.112 0.135
C8 -2.055 -1.279 0.129
C9 -3.368 -1.950 0.062
O10 -3.522 -3.150 0.059
C11 -0.878 -2.027 0.186
C12 0.346 -1.382 0.244
H13 3.689 2.760 -0.949
H14 3.308 2.584 0.781
H15 4.068 1.252 -0.075
H16 -0.720 1.846 0.197
H17 -2.914 0.686 0.093
H18 -4.236 -1.269 0.011
H19 -0.944 -3.105 0.183
H20 1.274 -1.933 0.290

Bonds of each atom but hydrogen, with their lengths:
C1: C2 1.496, H13 1.083, H14 1.088, H15 1.087
C2: C1 1.496, O3 1.197, O4 1.368
O3: C2 1.197
O4: C2 1.368, C5 1.386
C5: O4 1.386, C6 1.387, C12 1.390
C6: C5 1.387, C7 1.388, H16 1.078
C7: C6 1.388, C8 1.392, H17 1.083
C8: C7 1.392, C9 1.476, C11 1.396
C9: C8 1.476, O10 1.210, H18 1.104
O10: C9 1.210
C11: C8 1.396, C12 1.385, H19 1.080
C12: C5 1.390, C11 1.385, H20 1.080

Double bonds: C2=O3, C9=O10
Aromatic bonds: C5:C6, C5:C12, C6:C7, C7:C8, C8:C11, C11:C12

SMILES: CC(=O)Oc1ccc(C=O)cc1